Geometry (computed, gas phase, Å, at the energy minimum)

**N#C[C@@H]1C[C@@H]1/C=C/C(N)=O, C7H8N2O**

Rotational constants (GHz): 2.315, 0.820, 0.675

18
N#C[C@@H]1C[C@@H]1/C=C/C(N)=O C7H8N2O
O 2.850 0.681 1.305
C -1.281 -1.112 -1.473
H 1.717 -1.202 0.205
C -1.170 0.263 -1.874
H 2.325 3.084 1.609
H 0.705 2.959 1.049
C 1.760 1.196 1.143
C -0.348 -1.643 -0.378
C 0.714 -0.791 0.192
H -0.390 0.954 0.677
H -2.440 -2.278 0.010
C -1.800 -1.416 -0.093
N -1.084 1.380 -2.166
H -2.054 -0.570 0.528
C 0.567 0.449 0.660
N 1.522 2.511 1.419
H -1.531 -1.794 -2.271
H -0.062 -2.671 -0.541

**N#C[C@@H]1C[C@@H]1/C=C\C(N)=O, C7H8N2O**

Rotational constants (GHz): 3.093, 0.661, 0.591

18
N#C[C@@H]1C[C@@H]1/C=C\C(N)=O C7H8N2O
H -2.716 1.291 -0.474
H -2.228 -0.501 -2.155
H 1.882 -0.940 1.341
H 4.099 1.276 -0.297
N 3.498 0.617 0.162
C 0.050 -0.560 0.434
C -0.838 0.102 -0.530
C -2.724 -0.033 1.189
C 1.368 -0.369 0.579
H -0.423 -1.277 1.097
O 1.776 1.244 -1.150
C -2.283 0.369 -0.119
H -0.387 0.861 -1.147
H 3.826 0.141 0.979
C -1.962 -0.697 -1.129
N -3.059 -0.376 2.243
H -2.073 -1.720 -0.802
C 2.193 0.572 -0.221

**N#C[C@@H]1C[C@H]1/C=C/C(N)=O, C7H8N2O**

Rotational constants (GHz): 3.935, 0.492, 0.470

18
N#C[C@@H]1C[C@H]1/C=C/C(N)=O C7H8N2O
C -1.608 -2.572 -1.643
H 2.284 3.185 -0.525
H -3.082 -1.137 0.116
H -0.341 -2.581 0.071
C 0.800 1.173 0.017
H -1.921 -1.312 1.519
N -2.014 -3.005 -2.637
C -2.061 -1.225 0.452
H 0.494 1.742 -0.853
C -1.007 -0.491 -0.327
O 2.354 1.069 1.817
C -1.116 -2.008 -0.416
H 0.509 -0.458 1.261
H -1.343 0.045 -1.203
N 2.554 2.773 0.347
C 0.152 0.064 0.379
C 1.963 1.640 0.816
H 3.382 3.099 0.808

**C=CC/C=C/N(C)COC(C)=O, C9H15NO2**

Rotational constants (GHz): 1.576, 0.424, 0.377

27
C=CC/C=C/N(C)COC(C)=O C9H15NO2
H 3.168 0.257 -0.232
H 0.431 0.634 4.373
H 2.448 -0.484 -1.676
C 2.281 -0.226 -0.631
H -2.405 0.674 -2.913
C -1.666 -1.276 -2.201
C -0.071 0.251 -1.014
H -1.538 -1.673 -3.213
N 1.162 0.688 -0.538
C 1.613 0.478 2.612
H 1.768 -0.539 4.470
H -4.034 -0.899 -0.853
H 0.488 -1.608 -1.820
C 0.992 -0.127 3.835
H 2.115 2.003 0.726
H 0.395 2.363 0.364
O 2.795 0.518 2.379
H -4.451 0.737 -1.606
H -2.085 -2.092 -1.606
C -2.648 -0.149 -2.248
C -0.310 -0.894 -1.664
C 1.129 1.585 0.552
O 0.667 0.982 1.797
C -3.769 -0.098 -1.531
H 0.292 -0.906 3.540
H 2.108 -1.151 -0.070
H -0.878 0.951 -0.833

**C=Cc1c(OCC)cccc1Oc1nc2c(s1)C[C@@H](O)C2, C16H17NO3S**

Rotational constants (GHz): 0.586, 0.149, 0.139

38
C=Cc1c(OCC)cccc1Oc1nc2c(s1)C[C@@H](O)C2 C16H17NO3S
H 2.067 -1.415 2.198
O 4.819 1.180 -2.222
H 2.271 1.669 -4.309
C 4.024 0.777 -3.325
H 4.347 0.935 -1.421
H -4.347 0.355 1.462
C 0.586 -1.252 -1.484
C -2.255 -0.125 1.621
C 0.150 -0.720 1.738
H 4.505 -1.266 -2.729
C 1.178 -1.566 1.603
C 1.829 0.502 -2.556
S 0.291 0.452 -1.782
C -1.140 -0.763 1.035
C -3.660 -0.760 -0.229
H 0.234 0.082 2.458
C 2.398 -0.727 -2.530
H -2.186 0.926 5.385
C 3.711 -0.735 -3.250
C -2.575 1.713 4.743
H 4.604 1.039 -4.206
C -1.355 -1.368 -0.204
H -2.676 -1.875 -1.798
H 3.605 -1.172 -4.246
N 1.700 -1.741 -1.917
H -3.491 1.914 2.800
O -2.022 0.464 2.821
H -3.372 2.233 5.271
H -4.630 -0.761 -0.706
C -2.586 -1.382 -0.842
O -0.310 -2.026 -0.845
H 1.167 -2.407 0.929
C -3.106 1.130 3.457
H 2.758 2.473 -2.811
C -3.500 -0.126 0.999
H -3.910 0.417 3.651
C 2.653 1.505 -3.299
H -1.775 2.421 4.537

**CCO[C@@H]1CC[C@@H](NC(=O)Nc2ccccc2)N[C@H](CC)C1, C17H27N3O2**

Rotational constants (GHz): 0.615, 0.114, 0.105

49
CCO[C@@H]1CC[C@@H](NC(=O)Nc2ccccc2)N[C@H](CC)C1 C17H27N3O2
C 0.474 -1.086 -1.125
H -4.948 0.919 -0.116
O 3.837 -0.115 -1.855
H -2.086 3.053 1.171
C 6.111 -0.494 2.889
H -6.573 -0.968 -0.185
N 0.047 -0.484 0.133
O -4.112 -0.727 -1.060
C 3.747 -0.480 2.428
N 2.883 -0.488 0.208
C -6.442 -0.313 -1.045
H -0.644 -0.247 -2.759
C -1.002 3.064 1.072
C 4.794 -0.489 3.338
H -0.283 -1.952 -2.922
H -0.757 3.519 0.111
H -0.479 1.230 -0.905
H -2.751 0.430 -2.076
H -2.579 -1.999 -2.458
C -1.992 -1.521 -1.675
C -0.602 -1.191 -2.209
C -5.070 0.315 -1.019
H 1.632 -0.321 -2.689
C 5.319 -0.479 0.597
C -2.259 0.408 0.014
H 2.722 -0.475 2.779
N 1.580 -0.325 -1.683
H 0.799 -2.098 -0.858
H 4.579 -0.492 4.397
H -6.573 -0.902 -1.950
H 0.691 1.748 1.192
C -2.775 -0.289 -1.243
H -2.481 -0.234 0.874
H -1.939 -2.235 -0.848
C -0.767 0.735 0.028
H -4.928 0.975 -1.884
C 2.865 -0.307 -1.147
H 6.929 -0.500 3.595
H 1.965 -0.455 0.642
C 6.359 -0.489 1.522
H -0.690 1.201 2.122
H -7.210 0.458 -1.014
H -2.829 1.327 0.154
H -0.610 3.711 1.854
H 7.377 -0.491 1.160
C -0.397 1.671 1.178
C 4.000 -0.475 1.053
H 5.517 -0.466 -0.461
H -0.450 -1.179 0.674